## Computed enthalpies of homolysis (isolated molecules, 298.15 K, some bonds left out, ±0.02 eV)

### COC(=O)c1cc(C2CC2)nc(C(C)(C)C)n1

bond: radicals formed, enthalpy of homolysis (eV)
C-C: COC(=O)c1cc(C2CC2)nc([C](C)C)n1 + [CH3] (methyl radical), 3.337
C-O: [CH3] (methyl radical) + CC(C)(C)c1nc(C([O])=O)cc(C2CC2)n1, 3.811
C-C: CO[C]=O + CC(C)(C)c1n[c]cc(C2CC2)n1, 4.268
C-H: [CH2]OC(=O)c1cc(C2CC2)nc(C(C)(C)C)n1 + [H] (hydrogen atom), 4.297
C-C: COC(=O)c1cc(C2CC2)n[c]n1 + C[C](C)C (tert-butyl radical), 4.297
C-O: C[O] (methoxy radical) + CC(C)(C)c1nc([C]=O)cc(C2CC2)n1, 4.386
C-H: COC(=O)c1cc([C]2CC2)nc(C(C)(C)C)n1 + [H] (hydrogen atom), 4.448
C-H: [CH2]C(C)(C)c1nc(C(=O)OC)cc(C2CC2)n1 + [H] (hydrogen atom), 4.458
C-H: COC(=O)c1cc(C2[CH]C2)nc(C(C)(C)C)n1 + [H] (hydrogen atom), 4.734
C-C: COC(=O)c1c[c]nc(C(C)(C)C)n1 + [CH]1CC1, 4.838
C-H: COC(=O)c1[c]c(C2CC2)nc(C(C)(C)C)n1 + [H] (hydrogen atom), 5.034

### Cc1ccc2cc(Cl)oc2c1

C-H: [CH2]c1ccc2cc(Cl)oc2c1 + [H] (hydrogen atom), 3.849
C-Cl: Cc1ccc2c[c]oc2c1 + [Cl] (chlorine atom), 4.391
C-C: [CH3] (methyl radical) + Clc1cc2cc[c]cc2o1, 4.490
C-H: Cc1[c]cc2cc(Cl)oc2c1 + [H] (hydrogen atom), 4.906
C-H: Cc1c[c]c2cc(Cl)oc2c1 + [H] (hydrogen atom), 4.922
C-H: Cc1[c]c2oc(Cl)cc2cc1 + [H] (hydrogen atom), 4.996
C-H: Cc1ccc2[c]c(Cl)oc2c1 + [H] (hydrogen atom), 5.259

### C=CC1CCC=C1CF

C-H: C=C[C]1CCC=C1CF + [H] (hydrogen atom), 3.233
C-H: C=CC1C[CH]C=C1CF + [H] (hydrogen atom), 3.654
C-H: C=CC1CCC=C1[CH]F + [H] (hydrogen atom), 3.678
C-C: [CH]=C (vinyl radical) + FCC1=CCC[CH]1, 3.758
C-H: C=CC1[CH]CC=C1CF + [H] (hydrogen atom), 4.214
C-F: [CH2]C1=CCCC1C=C + [F] (fluorine atom), 4.245
C-C: C=CC1[C]=CCC1 + [CH2]F, 4.636
C-H: C=[C]C1CCC=C1CF + [H] (hydrogen atom), 4.676
C-H: [CH]=CC1CCC=C1CF + [H] (hydrogen atom), 4.829
C-H: C=CC1CC[C]=C1CF + [H] (hydrogen atom), 4.935

### Cc1coc(CO)n1

C-O: [CH2]c1nc(C)co1 + [OH] (hydroxyl radical), 3.515
C-H: Cc1coc([CH]O)n1 + [H] (hydrogen atom), 3.540
C-H: [CH2]c1coc(CO)n1 + [H] (hydrogen atom), 3.946
O-H: Cc1coc(C[O])n1 + [H] (hydrogen atom), 4.678
C-C: Cc1co[c]n1 + [CH2]O, 4.695
C-C: [CH3] (methyl radical) + OCc1n[c]co1, 4.867
C-H: Cc1[c]oc(CO)n1 + [H] (hydrogen atom), 5.276

### Oc1ccc(C2CC2)o1

O-H: [O]c1ccc(C2CC2)o1 + [H] (hydrogen atom), 2.736
C-H: Oc1ccc([C]2CC2)o1 + [H] (hydrogen atom), 4.104
C-H: Oc1ccc(C2[CH]C2)o1 + [H] (hydrogen atom), 4.728
C-O: [OH] (hydroxyl radical) + [c]1ccc(C2CC2)o1, 5.094
C-H: Oc1c[c]c(C2CC2)o1 + [H] (hydrogen atom), 5.183
C-H: Oc1[c]cc(C2CC2)o1 + [H] (hydrogen atom), 5.266

### CS(=O)(=O)C1OC1C#N

C-S: C[S](=O)=O + N#CC1[CH]O1, 3.119
C-S: [CH3] (methyl radical) + N#CC1OC1[S](=O)=O, 3.215
C-H: CS(=O)(=O)C1O[C]1C#N + [H] (hydrogen atom), 4.469
C-H: [CH2]S(=O)(=O)C1OC1C#N + [H] (hydrogen atom), 4.549
C-H: CS(=O)(=O)[C]1OC1C#N + [H] (hydrogen atom), 4.574
C-C: CS(=O)(=O)C1[CH]O1 + [C]#N, 5.192

### NCc1ncccc1CO

C-N: [NH2] (amino radical) + [CH2]c1ncccc1CO, 3.410
C-H: N[CH]c1ncccc1CO + [H] (hydrogen atom), 3.432
C-H: NCc1ncccc1[CH]O + [H] (hydrogen atom), 3.505
C-O: [CH2]c1cccnc1CN + [OH] (hydroxyl radical), 3.690
C-C: [CH2]N + OCc1[c]nccc1, 4.127
N-H: [NH]Cc1ncccc1CO + [H] (hydrogen atom), 4.390
C-C: NCc1[c]cccn1 + [CH2]O, 4.454
C-H: NCc1n[c]ccc1CO + [H] (hydrogen atom), 4.668
O-H: NCc1ncccc1C[O] + [H] (hydrogen atom), 4.683
C-H: NCc1ncc[c]c1CO + [H] (hydrogen atom), 4.867
C-H: NCc1nc[c]cc1CO + [H] (hydrogen atom), 4.911